# Proton affinities, calculated (gas phase, 298.15 K, machine-learned potential, ±0.02 eV)

## C=CC(=O)CC=O

ion formed: atom, proton affinity (eV)
C=CC(=[OH+])CC=O: O, 8.856

## NC(=O)c1cnns1

NC(=O)c1c[nH+]ns1: N, 8.911
NC(=O)c1cn[nH+]s1: N, 8.719